**Conformers, calculated (isolated molecules, atoms numbered as in the SMILES, hydrogens last, ±0.4 kJ/mol)**

**C=C[C@H](C)CCF**

{"conformer": "1", "shape": "C1-C2-C3-C4 -122°; C2-C3-C5-C6 -66°; C3-C5-C6-F7 -63°", "relative_energy_kj_per_mol": 0.00}
{"conformer": "2", "shape": "C1-C2-C3-C4 -121°; C2-C3-C5-C6 -177°; C3-C5-C6-F7 59°", "relative_energy_kj_per_mol": 3.81}
{"conformer": "3", "shape": "C1-C2-C3-C4 9°; C2-C3-C5-C6 -58°; C3-C5-C6-F7 -59°", "relative_energy_kj_per_mol": 4.93}
{"conformer": "4", "shape": "C1-C2-C3-C4 -119°; C2-C3-C5-C6 -173°; C3-C5-C6-F7 -75°", "relative_energy_kj_per_mol": 7.01}
{"conformer": "5", "shape": "C1-C2-C3-C4 5°; C2-C3-C5-C6 65°; C3-C5-C6-F7 76°", "relative_energy_kj_per_mol": 7.10}

18
C=C[C@H](C)CCF conformer 1, 0.00 kJ/mol
C 0.4822 -2.2914 -0.1036
C -0.2798 -1.2372 -0.3902
C -0.3735 0.0069 0.4403
C -1.8169 0.2527 0.8723
C 0.1563 1.2171 -0.3344
C 1.6321 1.1415 -0.6328
F 2.3500 1.1381 0.5610
H 0.5040 -3.1624 -0.7428
H 1.1033 -2.3064 0.7826
H -0.8896 -1.2517 -1.2904
H 0.2472 -0.1234 1.3293
H -2.4589 0.3965 0.0011
H -2.2042 -0.5920 1.4396
H -1.8872 1.1464 1.4921
H -0.0406 2.1289 0.2330
H -0.3798 1.3076 -1.2845
H 1.8883 0.2257 -1.1641
H 1.9672 2.0032 -1.2084

18
C=C[C@H](C)CCF conformer 2, 3.81 kJ/mol
C 1.3454 -2.2599 0.6870
C 0.7720 -1.4412 -0.1931
C -0.1236 -0.2937 0.1648
C -1.4979 -0.4757 -0.4776
C 0.5384 1.0200 -0.2654
C -0.2378 2.2583 0.1085
F -0.4187 2.3033 1.4878
H 1.1851 -2.1365 1.7503
H 1.9852 -3.0708 0.3706
H 0.9513 -1.5917 -1.2546
H -0.2392 -0.2758 1.2503
H -2.1931 0.3029 -0.1674
H -1.4185 -0.4471 -1.5663
H -1.9258 -1.4365 -0.1971
H 1.5333 1.0826 0.1780
H 0.6697 1.0233 -1.3522
H 0.3013 3.1605 -0.1774
H -1.2271 2.2782 -0.3461

18
C=C[C@H](C)CCF conformer 3, 4.93 kJ/mol
C 1.2387 -0.1336 -2.0150
C 0.4665 0.4974 -1.1303
C 0.4131 0.2301 0.3480
C 1.4951 -0.7255 0.8280
C -0.9637 -0.3023 0.7683
C -2.1238 0.6008 0.4322
F -1.9502 1.8419 1.0389
H 1.9252 -0.9161 -1.7250
H 1.2067 0.1288 -3.0626
H -0.1861 1.2845 -1.4921
H 0.5506 1.1905 0.8528
H 1.4437 -0.8390 1.9101
H 1.3697 -1.7142 0.3840
H 2.4888 -0.3619 0.5708
H -1.1399 -1.2670 0.2835
H -0.9607 -0.4768 1.8461
H -2.2123 0.7753 -0.6390
H -3.0613 0.1872 0.8014

18
C=C[C@H](C)CCF conformer 4, 7.01 kJ/mol
C -1.5079 0.7139 2.1539
C -0.3536 0.5584 1.5081
C -0.1811 -0.2130 0.2338
C 0.7883 -1.3747 0.4518
C 0.2771 0.7370 -0.8779
C 0.3292 0.1359 -2.2622
F 1.4267 -0.7085 -2.4048
H -2.4221 0.2710 1.7798
H -1.5701 1.2819 3.0708
H 0.5472 1.0124 1.9123
H -1.1589 -0.6158 -0.0496
H 0.8930 -1.9821 -0.4432
H 1.7782 -0.9967 0.7121
H 0.4415 -2.0068 1.2681
H -0.4159 1.5811 -0.9210
H 1.2614 1.1479 -0.6385
H -0.5632 -0.4547 -2.4746
H 0.4302 0.9128 -3.0189

**COCNC(=O)CC(C)(C)C**

{"conformer": "1", "shape": "C1-O2-C3-N4 70°; O2-C3-N4-C5 -104°; C3-N4-C5-O6 0°; N4-C5-C7-C8 -129°; C5-C7-C8-C9 169°", "relative_energy_kj_per_mol": 0.00}
{"conformer": "2", "shape": "C1-O2-C3-N4 70°; O2-C3-N4-C5 -100°; C3-N4-C5-O6 -5°; N4-C5-C7-C8 -178°; C5-C7-C8-C9 60°", "relative_energy_kj_per_mol": 1.97}
{"conformer": "3", "shape": "C1-O2-C3-N4 176°; O2-C3-N4-C5 -86°; C3-N4-C5-O6 -15°; N4-C5-C7-C8 -101°; C5-C7-C8-C9 176°", "relative_energy_kj_per_mol": 4.66}
{"conformer": "4", "shape": "C1-O2-C3-N4 66°; O2-C3-N4-C5 69°; C3-N4-C5-O6 -169°; N4-C5-C7-C8 -180°; C5-C7-C8-C9 -62°", "relative_energy_kj_per_mol": 10.41}